Computed conformers (gas phase, atoms numbered as in the SMILES, hydrogens last, ±0.004 eV)

CO[C@H]1C[C@H](/C=C\Br)[C@@H](OC)C1:

conformer	shape	relative energy (eV)
1	C1-O2-C3-C4 78°; C4-C5-C6-C7 103°; C5-C9-O10-C11 -174°	0.000
2	C1-O2-C3-C4 172°; C4-C5-C6-C7 126°; C5-C9-O10-C11 -172°	0.006
3	C1-O2-C3-C4 174°; C4-C5-C6-C7 118°; C5-C9-O10-C11 -69°	0.015
4	C1-O2-C3-C4 69°; C4-C5-C6-C7 118°; C5-C9-O10-C11 -70°	0.019
5	C1-O2-C3-C4 70°; C4-C5-C6-C7 137°; C5-C9-O10-C11 -80°	0.030

CO[C@H]1C[C@H](/C=N\O)[C@H](C(F)F)[C@H]1Cn1cnnn1:

conformer	shape	relative energy (eV)
1	C1-O2-C3-C4 83°; C4-C5-C6-N7 170°; C6-N7-O8-H28 -177°; C5-C9-C10-F11 -58°; C9-C13-C14-N15 172°	0.000
2	C1-O2-C3-C4 78°; C4-C5-C6-N7 173°; C6-N7-O8-H28 -178°; C5-C9-C10-F11 -173°; C9-C13-C14-N15 -62°	0.100
3	C1-O2-C3-C4 74°; C4-C5-C6-N7 172°; C6-N7-O8-H28 -177°; C5-C9-C10-F11 -56°; C9-C13-C14-N15 45°	0.105
4	C1-O2-C3-C4 90°; C4-C5-C6-N7 -57°; C6-N7-O8-H28 178°; C5-C9-C10-F11 61°; C9-C13-C14-N15 -177°	0.127
5	C1-O2-C3-C4 82°; C4-C5-C6-N7 132°; C6-N7-O8-H28 180°; C5-C9-C10-F11 179°; C9-C13-C14-N15 167°	0.155